# Calculated reaction enthalpies from bond strengths (gas phase, 298.15 K, bond dissociation enthalpies in kcal/mol, from a machine-learned potential, ±0.6 kcal/mol)

CC(C)c1cncc(C(C)C)c1 + chloromethane, CCl -> CC(C)c1cncc(C(C)(C)C)c1 + hydrogen chloride, Cl; broken C-H in CC(C)c1cncc(C(C)C)c1 87.2, C-Cl in chloromethane, CCl 83.6; formed C-C in CC(C)c1cncc(C(C)(C)C)c1 76.2, H-Cl in hydrogen chloride, Cl 103.0; ΔH 170.8 - 179.2 = -8.4 kcal/mol

C#CC1CCC(C)CC1 + methane, C -> C#CC1(C)CCC(C)CC1 + hydrogen, [H][H]; broken C-H in C#CC1CCC(C)CC1 87.3, C-H in methane, C 104.7; formed C-C in C#CC1(C)CCC(C)CC1 76.3, H-H in hydrogen, [H][H] 104.1; ΔH 192.0 - 180.4 = 11.6 kcal/mol

O=C1OCC(c2ccco2)C1c1ccccc1 + hydrogen fluoride, F -> O=C1OCC(c2ccco2)C1F + benzene, c1ccccc1; broken C-C in O=C1OCC(c2ccco2)C1c1ccccc1 99.3, F-H in hydrogen fluoride, F 136.3; formed C-F in O=C1OCC(c2ccco2)C1F 104.6, C-H in benzene, c1ccccc1 112.6; ΔH 235.6 - 217.2 = 18.4 kcal/mol

CC(=O)Oc1cccc(C(=O)NCC(C)C)c1 + hydrogen, [H][H] -> CC(C)CNC(=O)c1cccc(OC=O)c1 + methane, C; broken C-C in CC(=O)Oc1cccc(C(=O)NCC(C)C)c1 94.3, H-H in hydrogen, [H][H] 104.1; formed C-H in CC(C)CNC(=O)c1cccc(OC=O)c1 98.8, C-H in methane, C 104.7; ΔH 198.4 - 203.5 = -5.1 kcal/mol

C=C(C)C(=N)CC(N)=O + hydrogen chloride, Cl -> C=C(CCl)C(=N)CC(N)=O + hydrogen, [H][H]; broken C-H in C=C(C)C(=N)CC(N)=O 89.8, Cl-H in hydrogen chloride, Cl 103.0; formed C-Cl in C=C(CCl)C(=N)CC(N)=O 69.8, H-H in hydrogen, [H][H] 104.1; ΔH 192.8 - 173.9 = 18.9 kcal/mol